**Isomers (computed, gas phase, 298.15 K, ±0.8 kJ/mol)**

C5H7NO2S:

| isomer | ΔH relative to the lowest isomer listed (kJ/mol) |
| --- | --- |
| C[S@](=O)[C@H](C=O)CC#N | 0.0 |
| C[S@](=O)[C@@H](C=O)CC#N | 3.3 |

C5H8ClN:

| isomer | ΔH relative to the lowest isomer listed (kJ/mol) |
| --- | --- |
| C/C=C/C=N/CCl | 0.0 |
| C/C=C\C=N\CCl | 8.4 |
| C/C=C/C=N\CCl | 11.3 |
| C/C=C\C=N/CCl | 20.7 |